# Computed electron affinities of radicals (gas phase, 298.15 K, machine-learned potential, ±1.9 kJ/mol)

radical: anion, electron affinity (kJ/mol)
[O]c1ccnc(Cl)c1: [O-]c1ccnc(Cl)c1, 325